Conformers (calculated, gas phase, atoms numbered as in the SMILES, hydrogens last, ±0.1 kcal/mol):

**C=C[C@H](OC)S/C=C\c1ccc([N+](=O)[O-])cc1**

{"conformer": "1", "shape": "C1-C2-C3-O4 3°; C2-C3-O4-C5 168°; C2-C3-S6-C7 65°; C3-S6-C7-C8 170°; C7-C8-C9-C10 21°", "energy_above_the_lowest_kcal_per_mol": 0.00}
{"conformer": "2", "shape": "C1-C2-C3-O4 2°; C2-C3-O4-C5 167°; C2-C3-S6-C7 63°; C3-S6-C7-C8 -169°; C7-C8-C9-C10 163°", "energy_above_the_lowest_kcal_per_mol": 0.09}
{"conformer": "3", "shape": "C1-C2-C3-O4 135°; C2-C3-O4-C5 -60°; C2-C3-S6-C7 -176°; C3-S6-C7-C8 -175°; C7-C8-C9-C10 -20°", "energy_above_the_lowest_kcal_per_mol": 2.50}
{"conformer": "4", "shape": "C1-C2-C3-O4 -129°; C2-C3-O4-C5 164°; C2-C3-S6-C7 -72°; C3-S6-C7-C8 -166°; C7-C8-C9-C10 160°", "energy_above_the_lowest_kcal_per_mol": 2.57}
{"conformer": "5", "shape": "C1-C2-C3-O4 -14°; C2-C3-O4-C5 -72°; C2-C3-S6-C7 -174°; C3-S6-C7-C8 -175°; C7-C8-C9-C10 170°", "energy_above_the_lowest_kcal_per_mol": 2.65}

**C=C[C@H](OC)S/C=C/c1ccccc1**

{"conformer": "1", "shape": "C1-C2-C3-O4 5°; C2-C3-O4-C5 170°; C2-C3-S6-C7 64°; C3-S6-C7-C8 164°; C7-C8-C9-C10 -2°", "energy_above_the_lowest_kcal_per_mol": 0.00}
{"conformer": "2", "shape": "C1-C2-C3-O4 4°; C2-C3-O4-C5 167°; C2-C3-S6-C7 61°; C3-S6-C7-C8 -156°; C7-C8-C9-C10 -168°", "energy_above_the_lowest_kcal_per_mol": 0.04}
{"conformer": "3", "shape": "C1-C2-C3-O4 -123°; C2-C3-O4-C5 168°; C2-C3-S6-C7 65°; C3-S6-C7-C8 -150°; C7-C8-C9-C10 12°", "energy_above_the_lowest_kcal_per_mol": 1.23}
{"conformer": "4", "shape": "C1-C2-C3-O4 8°; C2-C3-O4-C5 167°; C2-C3-S6-C7 56°; C3-S6-C7-C8 70°; C7-C8-C9-C10 -167°", "energy_above_the_lowest_kcal_per_mol": 1.64}
{"conformer": "5", "shape": "C1-C2-C3-O4 -14°; C2-C3-O4-C5 -72°; C2-C3-S6-C7 -173°; C3-S6-C7-C8 165°; C7-C8-C9-C10 -8°", "energy_above_the_lowest_kcal_per_mol": 2.59}

**C=C[C@H](Oc1ccccc1)S/C=C\C#N**

{"conformer": "1", "shape": "C1-C2-C3-O4 1°; C2-C3-O4-C5 163°; C3-O4-C5-C6 0°; C2-C3-S11-C12 61°; C3-S11-C12-C13 -178°", "energy_above_the_lowest_kcal_per_mol": 0.00}
{"conformer": "2", "shape": "C1-C2-C3-O4 3°; C2-C3-O4-C5 88°; C3-O4-C5-C6 -16°; C2-C3-S11-C12 59°; C3-S11-C12-C13 175°", "energy_above_the_lowest_kcal_per_mol": 1.20}
{"conformer": "3", "shape": "C1-C2-C3-O4 5°; C2-C3-O4-C5 89°; C3-O4-C5-C6 163°; C2-C3-S11-C12 -171°; C3-S11-C12-C13 176°", "energy_above_the_lowest_kcal_per_mol": 1.42}
{"conformer": "4", "shape": "C1-C2-C3-O4 -125°; C2-C3-O4-C5 163°; C3-O4-C5-C6 -180°; C2-C3-S11-C12 69°; C3-S11-C12-C13 -168°", "energy_above_the_lowest_kcal_per_mol": 1.49}
{"conformer": "5", "shape": "C1-C2-C3-O4 -137°; C2-C3-O4-C5 86°; C3-O4-C5-C6 -12°; C2-C3-S11-C12 179°; C3-S11-C12-C13 172°", "energy_above_the_lowest_kcal_per_mol": 2.27}

**C=C[C@H](Oc1ccccc1)S/C=C/C1CC1**

{"conformer": "1", "shape": "C1-C2-C3-O4 9°; C2-C3-O4-C5 86°; C3-O4-C5-C6 168°; C2-C3-S11-C12 -168°; C3-S11-C12-C13 135°", "energy_above_the_lowest_kcal_per_mol": 0.00}
{"conformer": "2", "shape": "C1-C2-C3-O4 5°; C2-C3-O4-C5 165°; C3-O4-C5-C6 178°; C2-C3-S11-C12 64°; C3-S11-C12-C13 143°", "energy_above_the_lowest_kcal_per_mol": 0.17}
{"conformer": "3", "shape": "C1-C2-C3-O4 -124°; C2-C3-O4-C5 165°; C3-O4-C5-C6 -3°; C2-C3-S11-C12 64°; C3-S11-C12-C13 -142°", "energy_above_the_lowest_kcal_per_mol": 1.15}
{"conformer": "4", "shape": "C1-C2-C3-O4 5°; C2-C3-O4-C5 86°; C3-O4-C5-C6 169°; C2-C3-S11-C12 58°; C3-S11-C12-C13 -147°", "energy_above_the_lowest_kcal_per_mol": 1.21}
{"conformer": "5", "shape": "C1-C2-C3-O4 -131°; C2-C3-O4-C5 168°; C3-O4-C5-C6 174°; C2-C3-S11-C12 59°; C3-S11-C12-C13 104°", "energy_above_the_lowest_kcal_per_mol": 1.83}

**C=C[C@H](Oc1ccccc1)S/C=C/C=O**

{"conformer": "1", "shape": "C1-C2-C3-O4 1°; C2-C3-O4-C5 163°; C3-O4-C5-C6 -180°; C2-C3-S11-C12 60°; C3-S11-C12-C13 -177°", "energy_above_the_lowest_kcal_per_mol": 0.00}
{"conformer": "2", "shape": "C1-C2-C3-O4 2°; C2-C3-O4-C5 89°; C3-O4-C5-C6 -16°; C2-C3-S11-C12 59°; C3-S11-C12-C13 179°", "energy_above_the_lowest_kcal_per_mol": 1.11}
{"conformer": "3", "shape": "C1-C2-C3-O4 5°; C2-C3-O4-C5 90°; C3-O4-C5-C6 162°; C2-C3-S11-C12 -171°; C3-S11-C12-C13 176°", "energy_above_the_lowest_kcal_per_mol": 1.26}
{"conformer": "4", "shape": "C1-C2-C3-O4 -125°; C2-C3-O4-C5 163°; C3-O4-C5-C6 -1°; C2-C3-S11-C12 69°; C3-S11-C12-C13 -167°", "energy_above_the_lowest_kcal_per_mol": 1.40}

**C=C[C@H](Oc1ccccc1)S/C=C\C=O**

{"conformer": "1", "shape": "C1-C2-C3-O4 2°; C2-C3-O4-C5 164°; C3-O4-C5-C6 0°; C2-C3-S11-C12 63°; C3-S11-C12-C13 179°", "energy_above_the_lowest_kcal_per_mol": 0.00}
{"conformer": "2", "shape": "C1-C2-C3-O4 -125°; C2-C3-O4-C5 164°; C3-O4-C5-C6 0°; C2-C3-S11-C12 72°; C3-S11-C12-C13 -177°", "energy_above_the_lowest_kcal_per_mol": 1.50}
{"conformer": "3", "shape": "C1-C2-C3-O4 140°; C2-C3-O4-C5 160°; C3-O4-C5-C6 0°; C2-C3-S11-C12 65°; C3-S11-C12-C13 -172°", "energy_above_the_lowest_kcal_per_mol": 2.61}
{"conformer": "4", "shape": "C1-C2-C3-O4 -125°; C2-C3-O4-C5 164°; C3-O4-C5-C6 -180°; C2-C3-S11-C12 68°; C3-S11-C12-C13 -164°", "energy_above_the_lowest_kcal_per_mol": 2.71}
{"conformer": "5", "shape": "C1-C2-C3-O4 -139°; C2-C3-O4-C5 87°; C3-O4-C5-C6 166°; C2-C3-S11-C12 180°; C3-S11-C12-C13 173°", "energy_above_the_lowest_kcal_per_mol": 3.52}